Calculated bond lengths and angles (gas phase, atoms numbered as in the SMILES, hydrogens last):

COC(Cc1ccc(Cl)cc1)(OC)[C@H]1CO1

| bond | length (Å) |
| --- | --- |
| C1-O2 | 1.418 |
| O2-C3 | 1.403 |
| C3-C4 | 1.532 |
| C4-C5 | 1.504 |
| C5:C6 | 1.394 |
| C6:C7 | 1.391 |
| C7:C8 | 1.387 |
| C8-Cl9 | 1.733 |
| C8:C10 | 1.389 |
| C10:C11 | 1.389 |
| C3-O12 | 1.409 |
| O12-C13 | 1.420 |
| C3-C14 | 1.517 |
| C14-C15 | 1.460 |
| C15-O16 | 1.433 |
| C11:C5 | 1.395 |
| O16-C14 | 1.424 |

| angle | value (degrees) |
| --- | --- |
| C1-O2-C3 | 115.4 |
| O2-C3-C4 | 112.1 |
| O2-C3-O12 | 111.4 |
| O2-C3-C14 | 106.9 |
| C4-C3-O12 | 106.0 |
| C4-C3-C14 | 110.2 |
| O12-C3-C14 | 110.3 |
| C3-C4-C5 | 113.5 |
| C4-C5-C6 | 120.5 |
| C4-C5-C11 | 120.9 |
| C6-C5-C11 | 118.6 |
| C5-C6-C7 | 121.1 |
| C6-C7-C8 | 119.1 |
| C7-C8-Cl9 | 119.5 |

COC(Cc1ccc(Cl)cc1)(OC)N(C)C

| bond | length (Å) |
| --- | --- |
| C1-O2 | 1.416 |
| O2-C3 | 1.407 |
| C3-C4 | 1.540 |
| C4-C5 | 1.504 |
| C5:C6 | 1.394 |
| C6:C7 | 1.390 |
| C7:C8 | 1.387 |
| C8-Cl9 | 1.732 |
| C8:C10 | 1.388 |
| C10:C11 | 1.389 |
| C3-O12 | 1.406 |
| O12-C13 | 1.422 |
| C3-N14 | 1.444 |
| N14-C15 | 1.455 |
| N14-C16 | 1.450 |
| C11:C5 | 1.397 |

| angle | value (degrees) |
| --- | --- |
| C1-O2-C3 | 115.5 |
| O2-C3-C4 | 112.3 |
| O2-C3-O12 | 111.1 |
| O2-C3-N14 | 104.8 |
| C4-C3-O12 | 103.0 |
| C4-C3-N14 | 116.5 |
| O12-C3-N14 | 109.1 |
| C3-C4-C5 | 115.5 |
| C4-C5-C6 | 119.8 |
| C4-C5-C11 | 122.1 |
| C6-C5-C11 | 118.1 |
| C5-C6-C7 | 121.6 |
| C6-C7-C8 | 118.9 |
| C7-C8-Cl9 | 119.6 |

COC(Cc1ccc(F)cc1)(NC(C)=O)OC

| bond | length (Å) |
| --- | --- |
| C1-O2 | 1.419 |
| O2-C3 | 1.388 |
| C3-C4 | 1.531 |
| C4-C5 | 1.505 |
| C5:C6 | 1.394 |
| C6:C7 | 1.391 |
| C7:C8 | 1.381 |
| C8-F9 | 1.345 |
| C8:C10 | 1.383 |
| C10:C11 | 1.389 |
| C3-N12 | 1.451 |
| N12-C13 | 1.363 |
| C13-C14 | 1.511 |
| C13=O15 | 1.216 |
| C3-O16 | 1.411 |
| O16-C17 | 1.424 |
| C11:C5 | 1.397 |

| angle | value (degrees) |
| --- | --- |
| C1-O2-C3 | 115.4 |
| O2-C3-C4 | 107.3 |
| O2-C3-N12 | 112.7 |
| O2-C3-O16 | 112.1 |
| C4-C3-N12 | 109.9 |
| C4-C3-O16 | 114.4 |
| N12-C3-O16 | 100.4 |
| C3-C4-C5 | 116.7 |
| C4-C5-C6 | 120.3 |
| C4-C5-C11 | 121.2 |
| C6-C5-C11 | 118.4 |
| C5-C6-C7 | 121.5 |
| C6-C7-C8 | 118.2 |
| C7-C8-F9 | 118.9 |

COC(Cc1ccc(F)cc1)(OC)N(C)C

| bond | length (Å) |
| --- | --- |
| C1-O2 | 1.422 |
| O2-C3 | 1.407 |
| C3-C4 | 1.540 |
| C4-C5 | 1.505 |
| C5:C6 | 1.397 |
| C6:C7 | 1.389 |
| C7:C8 | 1.383 |
| C8-F9 | 1.344 |
| C8:C10 | 1.381 |
| C10:C11 | 1.391 |
| C3-O12 | 1.407 |
| O12-C13 | 1.416 |
| C3-N14 | 1.445 |
| N14-C15 | 1.455 |
| N14-C16 | 1.450 |
| C11:C5 | 1.395 |

| angle | value (degrees) |
| --- | --- |
| C1-O2-C3 | 114.7 |
| O2-C3-C4 | 103.0 |
| O2-C3-O12 | 111.1 |
| O2-C3-N14 | 109.1 |
| C4-C3-O12 | 112.4 |
| C4-C3-N14 | 116.5 |
| O12-C3-N14 | 104.9 |
| C3-C4-C5 | 115.5 |
| C4-C5-C6 | 122.1 |
| C4-C5-C11 | 119.8 |
| C6-C5-C11 | 118.1 |
| C5-C6-C7 | 121.2 |
| C6-C7-C8 | 118.7 |
| C7-C8-F9 | 118.9 |

COC(Cc1ccc(N)cc1)(OC)C(C)=O

| bond | length (Å) |
| --- | --- |
| C1-O2 | 1.420 |
| O2-C3 | 1.397 |
| C3-C4 | 1.533 |
| C4-C5 | 1.504 |
| C5:C6 | 1.395 |
| C6:C7 | 1.388 |
| C7:C8 | 1.396 |
| C8-N9 | 1.397 |
| C8:C10 | 1.395 |
| C10:C11 | 1.388 |
| C3-O12 | 1.409 |
| O12-C13 | 1.417 |
| C3-C14 | 1.549 |
| C14-C15 | 1.499 |
| C14=O16 | 1.210 |
| C11:C5 | 1.394 |

| angle | value (degrees) |
| --- | --- |
| C1-O2-C3 | 114.5 |
| O2-C3-C4 | 105.6 |
| O2-C3-O12 | 111.8 |
| O2-C3-C14 | 111.8 |
| C4-C3-O12 | 113.7 |
| C4-C3-C14 | 108.2 |
| O12-C3-C14 | 105.9 |
| C3-C4-C5 | 113.3 |
| C4-C5-C6 | 121.8 |
| C4-C5-C11 | 120.5 |
| C6-C5-C11 | 117.7 |
| C5-C6-C7 | 121.4 |
| C6-C7-C8 | 120.5 |
| C7-C8-N9 | 120.7 |

COC(Cc1ccc(N)cc1)(OC)S(C)(=O)=O

| bond | length (Å) |
| --- | --- |
| C1-O2 | 1.434 |
| O2-C3 | 1.380 |
| C3-C4 | 1.529 |
| C4-C5 | 1.505 |
| C5:C6 | 1.396 |
| C6:C7 | 1.387 |
| C7:C8 | 1.397 |
| C8-N9 | 1.397 |
| C8:C10 | 1.395 |
| C10:C11 | 1.389 |
| C3-O12 | 1.386 |
| O12-C13 | 1.426 |
| C3-S14 | 1.886 |
| S14-C15 | 1.769 |
| S14=O16 | 1.440 |
| S14=O17 | 1.439 |
| C11:C5 | 1.394 |

| angle | value (degrees) |
| --- | --- |
| C1-O2-C3 | 116.7 |
| O2-C3-C4 | 108.4 |
| O2-C3-O12 | 108.4 |
| O2-C3-S14 | 108.5 |
| C4-C3-O12 | 112.8 |
| C4-C3-S14 | 110.5 |
| O12-C3-S14 | 108.2 |
| C3-C4-C5 | 115.9 |
| C4-C5-C6 | 121.5 |
| C4-C5-C11 | 120.6 |
| C6-C5-C11 | 118.0 |
| C5-C6-C7 | 121.2 |
| C6-C7-C8 | 120.6 |
| C7-C8-N9 | 120.6 |